Calculated vibrations of O=[N+]([O-])C/C=C/CO, C4H7NO3 (gas phase, harmonic)

Frequencies (harmonic, cm-1): 22, 58, 83, 194, 226, 292, 331, 359, 474, 615, 687, 720, 809, 904, 939, 992, 998, 1011, 1124, 1142, 1208, 1223, 1306, 1326, 1355, 1390, 1408, 1422, 1482, 1499, 1616, 1729, 3013, 3082, 3098, 3149, 3175, 3196, 3837
Zero-point energy: 308.0 kJ/mol
Entropy at 298.15 K (vibrations below 60 cm^-1 counted as 60): 387.5 J/(mol K)
Rotational constants (GHz): 4.670, 0.911, 0.854